# Calculated conformers (gas phase, atoms numbered as in the SMILES, hydrogens last, ±0.1 kcal/mol)

## C=C(/C=C\C(F)(F)F)Cc1ccccc1

conformer  shape                                                                      ΔE (kcal/mol)
1          C1-C2-C3-C4 60°; C3-C4-C5-F6 159°; C1-C2-C9-C10 118°; C2-C9-C10-C11 113°   0.00
2          C1-C2-C3-C4 49°; C3-C4-C5-F6 158°; C1-C2-C9-C10 -122°; C2-C9-C10-C11 62°   0.03
3          C1-C2-C3-C4 -59°; C3-C4-C5-F6 -40°; C1-C2-C9-C10 2°; C2-C9-C10-C11 85°     0.27
4          C1-C2-C3-C4 126°; C3-C4-C5-F6 -26°; C1-C2-C9-C10 113°; C2-C9-C10-C11 109°  1.04

## NCN1CCC(Br)CC1

conformer  shape                                                                           ΔE (kcal/mol)
1          H10-N1-C2-N3 60°; N1-C2-N3-C4 -64°; C2 on N3 equatorial; Br7 on C6 axial        0.00
2          H10-N1-C2-N3 71°; N1-C2-N3-C4 168°; C2 on N3 equatorial; Br7 on C6 axial        0.01
3          H10-N1-C2-N3 -61°; N1-C2-N3-C4 -64°; C2 on N3 equatorial; Br7 on C6 equatorial  0.03
4          H10-N1-C2-N3 70°; N1-C2-N3-C4 67°; C2 on N3 equatorial; Br7 on C6 equatorial    0.07
5          H10-N1-C2-N3 89°; N1-C2-N3-C4 -63°; C2 on N3 equatorial; Br7 on C6 equatorial   0.75

## CC/C=C/[C@@H]1C[C@H]1C#N

conformer  shape                                ΔE (kcal/mol)
1          C1-C2-C3-C4 -119°; C3-C4-C5-C6 -24°  0.00
2          C1-C2-C3-C4 119°; C3-C4-C5-C6 -23°   0.03
3          C1-C2-C3-C4 0°; C3-C4-C5-C6 -24°     0.15

## CC/C=C\[C@@H]1C[C@@H]1C#N

conformer  shape                                 ΔE (kcal/mol)
1          C1-C2-C3-C4 -118°; C3-C4-C5-C6 -149°  0.00
2          C1-C2-C3-C4 -128°; C3-C4-C5-C6 142°   0.65
3          C1-C2-C3-C4 118°; C3-C4-C5-C6 -61°    1.15
4          C1-C2-C3-C4 117°; C3-C4-C5-C6 148°    1.27
5          C1-C2-C3-C4 -117°; C3-C4-C5-C6 -74°   1.41

## CC/C=C\[C@@H]1C[C@H]1C#N

conformer  shape                                ΔE (kcal/mol)
1          C1-C2-C3-C4 -116°; C3-C4-C5-C6 143°  0.00
2          C1-C2-C3-C4 117°; C3-C4-C5-C6 146°   0.16
3          C1-C2-C3-C4 118°; C3-C4-C5-C6 -52°   0.18

## C=C(C)[C@@H](CC(=O)OC)OC(C)=O

conformer  shape                                                                                       ΔE (kcal/mol)
1          C1-C2-C4-C5 -96°; C2-C4-C5-C6 -172°; C4-C5-C6-O7 25°; C5-C6-O8-C9 -178°; C2-C4-O10-C11 82°  0.00
2          C1-C2-C4-C5 118°; C2-C4-C5-C6 -53°; C4-C5-C6-O7 116°; C5-C6-O8-C9 177°; C2-C4-O10-C11 157°  0.13
3          C1-C2-C4-C5 125°; C2-C4-C5-C6 -56°; C4-C5-C6-O7 115°; C5-C6-O8-C9 177°; C2-C4-O10-C11 87°   0.36
4          C1-C2-C4-C5 -118°; C2-C4-C5-C6 62°; C4-C5-C6-O7 83°; C5-C6-O8-C9 176°; C2-C4-O10-C11 161°   0.58
5          C1-C2-C4-C5 109°; C2-C4-C5-C6 -69°; C4-C5-C6-O7 -32°; C5-C6-O8-C9 177°; C2-C4-O10-C11 157°  0.61